# Calculated geometry (isolated molecules, Å, at the energy minimum)

18
C5H9NO2S
H -2.2432 0.7312 -0.2972
H 0.4219 -1.9161 1.3046
S 1.9738 1.6764 -2.6761
O 0.8380 -0.4113 -0.4533
O -0.4407 0.6744 -1.9515
C 0.6188 0.5153 -2.8955
H 0.8242 0.2784 1.9367
H -2.1785 0.4206 2.0585
H 2.5440 1.0176 -1.6621
C -1.2681 0.2267 1.5016
H -0.2121 0.0660 3.3390
C -0.1911 0.1642 -0.7282
C -0.0696 -0.2239 2.2990
C -1.3309 0.3958 0.1739
H 0.9930 -0.5024 -2.8578
N 0.1884 -1.6620 2.2560
H -0.6423 -2.1786 2.5137
H 0.1744 0.7278 -3.8612

Structure: NC/C=C\C(=O)OCS

17
C5H8BrNO2
H 2.3663 0.7917 0.1980
C 0.2816 1.1918 -0.4159
O -0.5701 1.9387 -0.8282
C -1.2858 -0.5518 -0.3168
C 2.0944 2.7947 -0.4327
H -2.3130 -2.3880 -0.1571
C 1.6973 1.5518 -0.1752
O 0.0678 -0.0984 -0.1164
H -0.6183 -2.5480 -0.6199
H -0.0745 -1.8864 1.6537
H -1.9466 0.0230 0.3288
Br 3.8564 3.3656 -0.1784
N -1.0221 -2.1823 1.4610
H 1.4219 3.5511 -0.8073
C -1.3089 -2.0133 0.0416
H -1.0838 -3.1566 1.7209
H -1.5626 -0.3835 -1.3561

Structure: NCCOC(=O)/C=C/Br

17
C5H8BrNO2
C -1.4381 -1.1527 -1.7827
C -1.4960 -0.1829 -0.6674
H 1.0979 2.0367 2.1455
H 2.6473 0.2325 2.0991
O -2.5444 0.2622 -0.2669
H -0.8982 0.6148 1.7542
C -0.3390 1.0702 0.9394
N 1.6953 0.0730 1.8003
H -2.4027 -1.3143 -2.2446
H -0.5729 -2.5390 -3.0947
H -0.8395 1.9842 0.6245
O -0.3039 0.1488 -0.1690
C -0.4174 -1.8574 -2.2731
Br 1.3702 -1.8646 -1.7136
C 1.0940 1.3144 1.3289
H 1.7311 -0.5949 1.0405
H 1.6162 1.7689 0.4797

Structure: NCCOC(=O)/C=C\Br

20
C6H10FNO2
H 1.2763 1.0817 -1.5018
C 0.4207 0.4508 -1.6887
H 2.2131 0.3074 2.2063
C -1.1351 -0.6716 -3.3341
C -0.3866 -0.1476 1.8245
F -1.2292 -0.6591 -4.7201
H 0.2531 1.5600 2.9199
C -0.2917 -0.0892 -0.5189
C 0.3414 0.4700 2.9877
O 0.2507 0.3428 0.6293
H -0.1633 0.1538 3.9008
N 1.7164 -0.0131 3.0268
H 0.5818 0.5979 -3.7664
H -2.0707 -0.2966 -2.9252
H -1.0115 -1.7033 -3.0108
H -0.3074 -1.2328 1.8434
H 2.2011 0.3626 3.8297
O -1.2492 -0.8267 -0.5715
C 0.0277 0.1781 -2.9364
H -1.4376 0.1349 1.8055

Structure: NCCOC(=O)/C=C\CF

18
C5H9NO2S
O -0.6883 1.8314 -0.1185
N -0.8690 -2.8806 0.2250
H -0.0394 -2.6846 -0.3193
H -0.0540 -2.0404 2.0296
C 1.4515 1.2412 -1.0162
C 0.1971 1.0189 -0.2965
H -0.1020 3.4988 -0.9770
S 0.9759 3.9159 -1.6616
H 2.1245 0.3997 -1.0788
O 0.1299 -0.2372 0.1733
H 2.7713 2.4474 -2.0903
H -1.1816 0.1362 1.7288
C 1.8135 2.4046 -1.5881
H -0.7981 -3.8399 0.5337
H -1.8073 -2.2244 1.9619
C -0.9260 -1.9787 1.3692
H -1.9250 -0.4510 0.2280
C -1.0731 -0.5571 0.8966

Structure: NCCOC(=O)/C=C\S

24
C9H11NO3
H -1.3506 -1.9101 2.1753
H 3.5396 -1.2095 -2.3369
N 4.3992 0.0138 -0.8999
O 1.5550 -0.5854 -0.7873
H 3.9135 0.4141 -2.8825
C 3.5172 -0.1597 -2.0443
C -4.2958 0.3478 2.2567
O -0.3263 0.6402 -0.8376
C -1.2403 -1.1416 1.4193
H 2.0087 1.2982 -1.5028
C 0.3114 -0.2738 -0.3692
H -2.2676 1.2923 -0.1283
C -4.0472 1.2236 1.2488
C -2.7962 0.8421 0.6887
H 4.4412 0.9890 -0.6335
H 1.4780 0.1352 -2.7238
C 2.0802 0.2585 -1.8231
H 0.6031 -1.9770 0.9230
H -5.1058 0.2401 2.9544
H -4.6777 2.0390 0.9429
C -0.1023 -1.1910 0.6984
H 4.0248 -0.4877 -0.1050
O -3.2962 -0.5515 2.3678
C -2.3658 -0.2465 1.3991

Structure: NCCOC(=O)/C=C\c1ccco1